Bonds broken and formed, computed (gas phase, 298.15 K, bond dissociation enthalpies in kJ/mol, ±3 kJ/mol)

C=C(C)c1ccc(-c2ccc([N+](=O)[O-])cc2)o1 + C (methane) → C[N+](=O)[O-] (nitromethane) + C=C(C)c1ccc(-c2ccccc2)o1
Broken: N-C in C=C(C)c1ccc(-c2ccc([N+](=O)[O-])cc2)o1 311, C-H in C (methane) 438
Formed: N-C in C[N+](=O)[O-] (nitromethane) 253, C-H in C=C(C)c1ccc(-c2ccccc2)o1 473
ΔH = 749 - 726 = 23 kJ/mol

C=Cc1ccc(-c2ccc(F)cc2)o1 + N (ammonia) → Nc1ccc(F)cc1 + C=Cc1ccco1 (2-vinylfuran)
Broken: C-C in C=Cc1ccc(-c2ccc(F)cc2)o1 538, N-H in N (ammonia) 449
Formed: C-N in Nc1ccc(F)cc1 434, C-H in C=Cc1ccco1 (2-vinylfuran) 501
ΔH = 987 - 935 = 52 kJ/mol

C=Cc1ccc(C(C)C)o1 + O (water) → CC(C)O (2-propanol) + C=Cc1ccco1 (2-vinylfuran)
Broken: C-C in C=Cc1ccc(C(C)C)o1 463, O-H in O (water) 496
Formed: C-O in CC(C)O (2-propanol) 399, C-H in C=Cc1ccco1 (2-vinylfuran) 501
ΔH = 959 - 900 = 59 kJ/mol

C=Cc1ccc(Cc2ccccc2)o1 + C (methane) → C=Cc1ccc(CC)o1 + c1ccccc1 (benzene)
Broken: C-C in C=Cc1ccc(Cc2ccccc2)o1 356, C-H in C (methane) 438
Formed: C-C in C=Cc1ccc(CC)o1 302, C-H in c1ccccc1 (benzene) 471
ΔH = 794 - 773 = 21 kJ/mol